# Computed enthalpies of homolysis (gas phase, 298.15 K, some bonds left out, ±2 kJ/mol)

## SC1CCC(Br)C1

bond,radicals formed,enthalpy of homolysis (kJ/mol)
C-H,SC1[CH]CC(Br)C1 + [H],403
C-H,SC1CC[C](Br)C1 + [H],402
C-H,SC1C[CH]C(Br)C1 + [H],392
C-H,SC1[CH]C(Br)CC1 + [H],389
C-H,S[C]1CCC(Br)C1 + [H],380
S-H,[S]C1CCC(Br)C1 + [H],365
C-S,[SH] + BrC1C[CH]CC1,299
C-Br,SC1C[CH]CC1 + [Br],287

## O=CC(=NO)c1nc(O)cc([N+](=O)[O-])n1

bond,radicals formed,enthalpy of homolysis (kJ/mol)
C-H,O=CC(=NO)c1nc(O)[c]c([N+](=O)[O-])n1 + [H],497
C-O,O=CC(=NO)c1n[c]cc([N+](=O)[O-])n1 + [OH],494
O-H,[O]c1cc([N+](=O)[O-])nc(C(C=O)=NO)n1 + [H],450
C-C,O=C[C]=NO + O=[N+]([O-])c1cc(O)n[c]n1,449
C-C,[CH]=O + O=[N+]([O-])c1cc(O)nc([C]=NO)n1,366
C-H,O=[C]C(=NO)c1nc(O)cc([N+](=O)[O-])n1 + [H],358
O-H,[O]N=C(C=O)c1nc(O)cc([N+](=O)[O-])n1 + [H],331
N-O,[N]=C(C=O)c1nc(O)cc([N+](=O)[O-])n1 + [OH],277